**Computed reaction energies (gas phase, 298.15 K, from a machine-learned potential, ±3 kJ/mol)**

reaction: type | heat of reaction (kJ/mol)
CC(CCC(=O)O)N(C)C + methanol, CO → COC(=O)CCC(C)N(C)C + water, O: esterification with methanol | -20.9
CC(CCC(=O)O)N(C)C + methylamine, CN → CNC(=O)CCC(C)N(C)C + water, O: condensation of the acid with methylamine | -30.8
CC(CCC(=O)O)N(C)C + chlorine, ClCl → CN(C)C(CCl)CCC(=O)O + hydrogen chloride, Cl: chlorination of a saturated carbon | -114.6
CC(CCC(=O)O)N(C)C + chlorine, ClCl → CC(CCC(=O)O)N(C)CCl + hydrogen chloride, Cl: chlorination of a saturated carbon | -122.9
CC(CCC(=O)O)N=[N+]=[N-] + chlorine, ClCl → [N-]=[N+]=NC(CCl)CCC(=O)O + hydrogen chloride, Cl: chlorination of a saturated carbon | -110.8
CC(CCC(=O)O)N=[N+]=[N-] + hydrogen, [H][H] → CC(N)CCC(=O)O + nitrogen, N#N: reduction of the azide with hydrogen | -313.2
CC(CCC(=O)O)N=[N+]=[N-] → CCC(C)N=[N+]=[N-] + carbon dioxide, O=C=O: loss of carbon dioxide | -24.4
CC(CCC(=O)O)N=[N+]=[N-] + methylamine, CN → CNC(=O)CCC(C)N=[N+]=[N-] + water, O: condensation of the acid with methylamine | -27.4
CC(CCC(=O)O)OS(=O)(=O)O + methane, C → ethane, CC + O=C(O)CCCOS(=O)(=O)O: exchange of groups with methane | 33.1
CC(CCC(=O)O)OS(=O)(=O)O + methanol, CO → COC(=O)CCC(C)OS(=O)(=O)O + water, O: esterification with methanol | -3.8
CC(CCC(=O)O)OS(=O)(=O)O + methane, C → CC(C)OS(=O)(=O)O + propionic acid, CCC(=O)O: exchange of groups with methane | 33.3
CC(CCC(=O)O)OS(=O)(=O)O + chlorine, ClCl → O=C(O)CCC(CCl)OS(=O)(=O)O + hydrogen chloride, Cl: chlorination of a saturated carbon | -108.3
CC(CCC(=O)O)S(C)(=O)=O + methylamine, CN → CNC(=O)CCC(C)S(C)(=O)=O + water, O: condensation of the acid with methylamine | -32.3
CC(CCC(=O)O)S(C)(=O)=O → CCC(C)S(C)(=O)=O + carbon dioxide, O=C=O: loss of carbon dioxide | -23.2
CC(CCC(=O)O)S(C)(=O)=O + chlorine, ClCl → CC(CC(Cl)C(=O)O)S(C)(=O)=O + hydrogen chloride, Cl: chlorination of a saturated carbon | -105.1
CC(CCC(=O)O)S(C)(=O)=O + methane, C → acetic acid, CC(=O)O + CCC(C)S(C)(=O)=O: exchange of groups with methane | 14.8